Isomers (calculated, gas phase, 298.15 K)

C5H5BrN2 (±1.5 kJ/mol):

{"isomer": "Nc1ncccc1Br", "enthalpy_above_the_lowest_of_these_kj_per_mol": 0}
{"isomer": "C=Cc1[nH]cnc1Br", "enthalpy_above_the_lowest_of_these_kj_per_mol": 80}
{"isomer": "N#CCC[C@@H](Br)C#N", "enthalpy_above_the_lowest_of_these_kj_per_mol": 80}
{"isomer": "C=Cc1c[nH]c(Br)n1", "enthalpy_above_the_lowest_of_these_kj_per_mol": 83}
{"isomer": "C=Cc1cc(Br)n[nH]1", "enthalpy_above_the_lowest_of_these_kj_per_mol": 133}

C14H18O4 (±3 kJ/mol):

{"isomer": "CC(=O)OCOC(=O)c1cccc(C(C)(C)C)c1", "enthalpy_above_the_lowest_of_these_kj_per_mol": 0}
{"isomer": "COC(=O)c1cccc(C(=O)OCC(C)(C)C)c1", "enthalpy_above_the_lowest_of_these_kj_per_mol": 1}
{"isomer": "CC(=O)Oc1cccc(C(=O)OCC(C)(C)C)c1", "enthalpy_above_the_lowest_of_these_kj_per_mol": 4}
{"isomer": "CC(C)(C)c1ccc(OC(=O)O)c2c1OCCC2", "enthalpy_above_the_lowest_of_these_kj_per_mol": 24}
{"isomer": "COC(=O)COC(=O)c1cccc(C(C)(C)C)c1", "enthalpy_above_the_lowest_of_these_kj_per_mol": 27}

C14H19FO2 (±3 kJ/mol):

{"isomer": "CC(=O)O[C@@H](Cc1ccc(F)cc1)C(C)(C)C", "enthalpy_above_the_lowest_of_these_kj_per_mol": 0}
{"isomer": "CC(C)CC(=O)O[C@@H](C)Cc1ccc(F)cc1", "enthalpy_above_the_lowest_of_these_kj_per_mol": 4}
{"isomer": "CC(C)C[C@@H](C)OC(=O)Cc1ccc(F)cc1", "enthalpy_above_the_lowest_of_these_kj_per_mol": 7}
{"isomer": "CC(=O)O[C@@H](CC(C)(C)C)c1ccc(F)cc1", "enthalpy_above_the_lowest_of_these_kj_per_mol": 9}
{"isomer": "CCOCC(C)(C)c1cc(C(C)=O)ccc1F", "enthalpy_above_the_lowest_of_these_kj_per_mol": 88}
{"isomer": "O[C@@H](c1ccccc1)[C@@H]1CCC[C@H](F)CCO1", "enthalpy_above_the_lowest_of_these_kj_per_mol": 105}
{"isomer": "COC(Cc1ccc(F)cc1)(OC)C1CCC1", "enthalpy_above_the_lowest_of_these_kj_per_mol": 209}

C12H18O2Si (±1 kJ/mol):

{"isomer": "C[Si](C)(C)/C=C/[C@@H](O)Oc1ccccc1", "enthalpy_above_the_lowest_of_these_kj_per_mol": 0}
{"isomer": "C[Si](C)(C)/C=C\\[C@@H](O)Oc1ccccc1", "enthalpy_above_the_lowest_of_these_kj_per_mol": 8}

C17H24N2O (±4 kJ/mol):

{"isomer": "CC(=O)NCc1cnc2c(c1)[C@@H]1CCCCC[C@H]1CC2", "enthalpy_above_the_lowest_of_these_kj_per_mol": 0}
{"isomer": "O=C(Nc1ccccc1)[C@@H]1CC[C@H]2CCCN[C@@H]2CC1", "enthalpy_above_the_lowest_of_these_kj_per_mol": 28}
{"isomer": "C[C@@H]1C[C@@H]2CCC[C@@H]2C[C@H]1/N=C/c1ncccc1CO", "enthalpy_above_the_lowest_of_these_kj_per_mol": 92}
{"isomer": "NC(=O)c1cc2c(cc1NCC1CCCCCC1)CC2", "enthalpy_above_the_lowest_of_these_kj_per_mol": 114}

C9H10F3N3OS2 (±1.2 kJ/mol):

{"isomer": "FC(F)(F)O[C@@]1(/C=N/c2ncsn2)CCCCS1", "enthalpy_above_the_lowest_of_these_kj_per_mol": 0}
{"isomer": "FC(F)(F)O[C@@]1(/C=N\\c2ncsn2)CCCCS1", "enthalpy_above_the_lowest_of_these_kj_per_mol": 13}

C9H12F3N3 (±3 kJ/mol):

{"isomer": "NCNc1ccc(CN)c(C(F)(F)F)c1", "enthalpy_above_the_lowest_of_these_kj_per_mol": 0}
{"isomer": "N#C[C@@]12CCNC[C@@H]1CCN2C(F)(F)F", "enthalpy_above_the_lowest_of_these_kj_per_mol": 26}
{"isomer": "FC(F)(F)n1ccnc1NCC1CCC1", "enthalpy_above_the_lowest_of_these_kj_per_mol": 86}

C17H28FO3PS2 (±1.4 kJ/mol):

{"isomer": "COC(=O)[C@@H]1C[C@@]1(F)C(C)(C)CC(=O)[C@@H]1SCCC[C@H](P(C)C)S1", "enthalpy_above_the_lowest_of_these_kj_per_mol": 0}
{"isomer": "COC(=O)[C@@H]1C[C@@]1(F)C(C)(C)CC(=O)[C@H]1SCCC[C@@H](P(C)C)S1", "enthalpy_above_the_lowest_of_these_kj_per_mol": 1}
{"isomer": "COC(=O)[C@@H]1C[C@]1(F)C(C)(C)CC(=O)[C@@H]1SCCC[C@@H](P(C)C)S1", "enthalpy_above_the_lowest_of_these_kj_per_mol": 4}
{"isomer": "COC(=O)[C@@H]1C[C@]1(F)C(C)(C)CC(=O)[C@@H]1SCCC[C@H](P(C)C)S1", "enthalpy_above_the_lowest_of_these_kj_per_mol": 9}